**Calculated tautomeric equilibria (isolated molecules, 298.15 K, from a machine-learned potential, ±0.4 kcal/mol)**

| tautomer A | tautomer B | ΔH (A to B) (kcal/mol) | ΔG (A to B) (kcal/mol) |
| --- | --- | --- | --- |
| NC(O)C=C1N=CNO1 | NC(O)Cc1ncno1 | -34.6 | -34.4 |
| NC(O)C=C1NC=NO1 | NC(O)Cc1ncno1 | -23.3 | -23.1 |
| N#CCCC#CO | N#CCCC=C=O | -30.0 | -29.2 |
| O=C1CC=C(Cl)O1 | Oc1ccc(Cl)o1 | 11.6 | 11.0 |
| CC(C#N)=CO | CC(C#N)C=O | -0.8 | -1.2 |
| NCC1=NCC(O)=N1 | NCc1nc(O)c[nH]1 | -6.1 | -5.9 |
| NCC1=NC(=O)CN1 | NCc1nc(O)c[nH]1 | 1.5 | 2.0 |
| NCC1=NCC(=O)N1 | NCc1nc(O)c[nH]1 | 5.8 | 5.9 |
| NCc1ncc(O)[nH]1 | NCc1nc(O)c[nH]1 | -5.1 | -4.8 |
| N=C(O)CF | NC(=O)CF | -12.3 | -12.7 |
| NC(O)=CF | NC(=O)CF | -26.9 | -27.1 |
| NCNC(O)=NC(F)F | NCNC(=O)NC(F)F | -12.5 | -12.4 |
| NCN=C(O)NC(F)F | NCNC(=O)NC(F)F | -12.9 | -13.2 |
| CN(CC(=N)O)[N+](=O)[O-] | CN(CC(N)=O)[N+](=O)[O-] | -13.0 | -13.4 |
| CN(C=C(N)O)[N+](=O)[O-] | CN(CC(N)=O)[N+](=O)[O-] | -20.3 | -20.6 |
| COCc1cn[nH]n1 | COCc1cnn[nH]1 | 3.2 | 3.2 |
| COCc1c[nH]nn1 | COCc1cnn[nH]1 | 0.1 | 0.4 |
| C=C(O)c1coc(C)n1 | CC(=O)c1coc(C)n1 | -10.8 | -11.5 |
| C=C1NC(C(C)=O)=CO1 | CC(=O)c1coc(C)n1 | -23.7 | -23.7 |
| C=C1NC(C(=C)O)=CO1 | CC(=O)c1coc(C)n1 | -37.3 | -38.3 |
| O=CC(C=C(O)O)CO | O=CC(CO)CC(=O)O | -22.7 | -22.7 |
| O=C(O)CC(=CO)CO | O=CC(CO)CC(=O)O | -6.3 | -6.0 |
| OC=C(C=C(O)O)CO | O=CC(CO)CC(=O)O | -25.2 | -25.3 |
| CC1CCC(O)=C(O)C1 | CC1CCC(=O)C(O)C1 | -9.3 | -8.9 |
| CC1CC=C(O)C(O)C1 | CC1CCC(=O)C(O)C1 | -11.6 | -11.6 |
| CC1C=C(O)C(O)CC1 | CC1CCC(=O)C(O)C1 | -11.9 | -11.8 |
| CC1CCC(O)C(=O)C1 | CC1CCC(=O)C(O)C1 | 0.3 | 0.3 |